Relaxed molecules: calculated positions (Å); atoms in the order of the SMILES, hydrogens last

## COP(OC)OCC#N

Bonds of each atom but hydrogen, with their lengths:
C1: O2 1.432, H10 1.091, H11 1.085, H12 1.087
O2: C1 1.432, P3 1.624
P3: O2 1.624, O4 1.619, O6 1.622
O4: P3 1.619, C5 1.427
C5: O4 1.427, H13 1.085, H14 1.092, H15 1.089
O6: P3 1.622, C7 1.422
C7: O6 1.422, C8 1.470, H16 1.089, H17 1.086
C8: C7 1.470, N9 1.155
N9: C8 1.155

Angles: C1–O2–P3 118°, O2–P3–O4 96°, O2–P3–O6 103°, O4–P3–O6 97°, P3–O4–C5 117°, P3–O6–C7 121°, O6–C7–C8 111°, C7–C8–N9 179°

{"atoms": ["C", "O", "P", "O", "C", "O", "C", "C", "N", "H", "H", "H", "H", "H", "H", "H", "H"],
 "positions": [[-1.849, 0.904, 0.902], [-0.82, 0.501, -0.009], [-0.434, -1.075, -0.069], [0.533, -0.975, -1.364], [-0.099, -0.765, -2.626], [0.735, -1.201, 1.048], [1.779, -0.238, 1.117], [1.432, 0.831, 2.065], [1.149, 1.663, 2.814], [-2.583, 0.108, 1.036], [-2.334, 1.775, 0.473], [-1.411, 1.165, 1.862], [0.632, -1.003, -3.391], [-0.967, -1.418, -2.741], [-0.413, 0.273, -2.723], [1.98, 0.2, 0.14], [2.672, -0.747, 1.469]]}

## CCN(C(N)=O)C(=O)O

Bonds of each atom but hydrogen, with their lengths:
C1: C2 1.517, H10 1.089, H11 1.088, H12 1.088
C2: C1 1.517, N3 1.473, H13 1.085, H14 1.084
N3: C2 1.473, C4 1.425, C7 1.366
C4: N3 1.425, N5 1.345, O6 1.214
N5: C4 1.345, H15 1.002, H16 1.006
O6: C4 1.214
C7: N3 1.366, O8 1.215, O9 1.349
O8: C7 1.215
O9: C7 1.349, H17 0.964

Angles: C1–C2–N3 112°, C2–N3–C4 115°, C2–N3–C7 121°, C4–N3–C7 124°, N3–C4–N5 117°, N3–C4–O6 119°, N5–C4–O6 124°, N3–C7–O8 127°, N3–C7–O9 112°, O8–C7–O9 121°

{"atoms": ["C", "C", "N", "C", "N", "O", "C", "O", "O", "H", "H", "H", "H", "H", "H", "H", "H"],
 "positions": [[-1.18, -1.39, 1.071], [-1.272, -0.372, -0.05], [0.02, 0.285, -0.31], [0.865, -0.374, -1.249], [2.033, 0.229, -1.536], [0.495, -1.416, -1.749], [0.398, 1.384, 0.407], [1.434, 2.01, 0.298], [-0.541, 1.74, 1.307], [-2.15, -1.862, 1.221], [-0.457, -2.162, 0.818], [-0.885, -0.914, 2.004], [-1.995, 0.404, 0.179], [-1.554, -0.855, -0.978], [2.647, -0.277, -2.145], [2.319, 1.053, -1.034], [-0.177, 2.517, 1.746]]}

## Nc1ccc(CCC(Br)Br)cc1

Bonds of each atom but hydrogen, with their lengths:
N1: C2 1.397, H13 1.007, H14 1.006
C2: N1 1.397, C3 1.393, C12 1.398
C3: C2 1.393, C4 1.390, H15 1.082
C4: C3 1.390, C5 1.393, H16 1.082
C5: C4 1.393, C6 1.506, C11 1.396
C6: C5 1.506, C7 1.532, H17 1.091, H18 1.090
C7: C6 1.532, C8 1.512, H19 1.091, H20 1.092
C8: C7 1.512, Br9 1.937, Br10 1.942, H21 1.083
Br9: C8 1.937
Br10: C8 1.942
C11: C5 1.396, C12 1.389, H22 1.083
C12: C2 1.398, C11 1.389, H23 1.081

Angles: N1–C2–C3 121°, N1–C2–C12 121°, C3–C2–C12 119°, C2–C3–C4 121°, C3–C4–C5 121°, C4–C5–C6 121°, C4–C5–C11 118°, C6–C5–C11 121°, C5–C6–C7 113°, C6–C7–C8 113°, C7–C8–Br9 110°, C7–C8–Br10 112°, Br9–C8–Br10 110°, C5–C11–C12 121°, C2–C12–C11 120°

{"atoms": ["N", "C", "C", "C", "C", "C", "C", "C", "Br", "Br", "C", "C", "H", "H", "H", "H", "H", "H", "H", "H", "H", "H", "H"],
 "positions": [[0.192, -3.257, 2.069], [0.38, -2.136, 1.257], [-0.002, -2.153, -0.083], [0.135, -1.016, -0.87], [0.653, 0.168, -0.35], [0.756, 1.414, -1.19], [-0.318, 2.449, -0.842], [-1.724, 1.909, -0.97], [-3.007, 3.2, -0.308], [-2.148, 1.437, -2.805], [1.029, 0.178, 0.994], [0.897, -0.952, 1.79], [0.812, -3.303, 2.861], [0.178, -4.13, 1.569], [-0.41, -3.059, -0.512], [-0.169, -1.051, -1.908], [1.73, 1.883, -1.045], [0.68, 1.152, -2.245], [-0.217, 3.335, -1.471], [-0.197, 2.765, 0.196], [-1.882, 1.006, -0.394], [1.441, 1.08, 1.429], [1.194, -0.919, 2.829]]}

## O[C@@H](Br)[C@@H](O)Cc1ccncc1

Bonds of each atom but hydrogen, with their lengths:
O1: C2 1.369, H13 0.967
C2: O1 1.369, Br3 1.998, C4 1.524, H14 1.084
Br3: C2 1.998
C4: C2 1.524, O5 1.417, C6 1.525, H15 1.093
O5: C4 1.417, H16 0.964
C6: C4 1.525, C7 1.502, H17 1.089, H18 1.090
C7: C6 1.502, C8 1.392, C12 1.391
C8: C7 1.392, C9 1.388, H19 1.083
C9: C8 1.388, N10 1.336, H20 1.083
N10: C9 1.336, C11 1.335
C11: N10 1.335, C12 1.391, H21 1.082
C12: C7 1.391, C11 1.391, H22 1.081

Angles: O1–C2–Br3 111°, O1–C2–C4 112°, Br3–C2–C4 107°, C2–C4–O5 109°, C2–C4–C6 111°, O5–C4–C6 107°, C4–C6–C7 112°, C6–C7–C8 121°, C6–C7–C12 122°, C8–C7–C12 117°, C7–C8–C9 119°, C8–C9–N10 124°, C9–N10–C11 117°, N10–C11–C12 124°, C7–C12–C11 119°

C2 [C@@H]: H14, Br3, C4 clockwise seen from O1
C4 [C@@H]: H15, O5, C6 clockwise seen from C2

{"atoms": ["O", "C", "Br", "C", "O", "C", "C", "C", "C", "N", "C", "C", "H", "H", "H", "H", "H", "H", "H", "H", "H", "H"],
 "positions": [[-2.312, -1.437, 0.59], [-1.978, -0.125, 0.389], [-3.564, 1.065, 0.639], [-0.909, 0.36, 1.361], [-1.329, 0.077, 2.684], [0.407, -0.383, 1.156], [0.997, -0.125, -0.201], [1.693, 1.049, -0.474], [2.188, 1.265, -1.753], [2.039, 0.403, -2.763], [1.372, -0.722, -2.495], [0.837, -1.027, -1.248], [-2.346, -1.571, 1.547], [-1.712, 0.02, -0.652], [-0.757, 1.432, 1.213], [-2.101, 0.625, 2.866], [0.234, -1.449, 1.299], [1.089, -0.047, 1.937], [1.856, 1.788, 0.301], [2.735, 2.171, -1.981], [1.258, -1.414, -3.319], [0.304, -1.956, -1.099]]}

## O=[N+]([O-])/C=C/C=C\Oc1ccccc1

Bonds of each atom but hydrogen, with their lengths:
O1: N2 1.223
N2: O1 1.223, O3 1.227, C4 1.447
O3: N2 1.227
C4: N2 1.447, C5 1.336, H15 1.077
C5: C4 1.336, C6 1.442, H16 1.081
C6: C5 1.442, C7 1.341, H17 1.080
C7: C6 1.341, O8 1.355, H18 1.082
O8: C7 1.355, C9 1.380
C9: O8 1.380, C10 1.389, C14 1.389
C10: C9 1.389, C11 1.392, H19 1.081
C11: C10 1.392, C12 1.389, H20 1.080
C12: C11 1.389, C13 1.392, H21 1.079
C13: C12 1.392, C14 1.388, H22 1.080
C14: C9 1.389, C13 1.388, H23 1.081

Angles: O1–N2–O3 125°, O1–N2–C4 119°, O3–N2–C4 116°, N2–C4–C5 121°, C4–C5–C6 123°, C5–C6–C7 123°, C6–C7–O8 121°, C7–O8–C9 118°, O8–C9–C10 122°, O8–C9–C14 116°, C10–C9–C14 121°, C9–C10–C11 119°, C10–C11–C12 121°, C11–C12–C13 120°, C12–C13–C14 120°, C9–C14–C13 119°

C4=C5 E: N2 and C6 on opposite sides
C6=C7 Z: C5 and O8 on the same side

{"atoms": ["O", "N", "O", "C", "C", "C", "C", "O", "C", "C", "C", "C", "C", "C", "H", "H", "H", "H", "H", "H", "H", "H", "H"],
 "positions": [[4.19, -1.055, -2.044], [3.652, -1.068, -3.142], [4.238, -1.218, -4.209], [2.218, -0.895, -3.23], [1.484, -0.72, -2.127], [0.054, -0.537, -2.163], [-0.69, -0.388, -1.057], [-0.139, -0.48, 0.178], [-0.81, 0.124, 1.222], [-1.545, 1.291, 1.055], [-2.165, 1.86, 2.164], [-2.04, 1.278, 3.419], [-1.285, 0.118, 3.569], [-0.668, -0.466, 2.471], [1.861, -0.925, -4.246], [1.987, -0.715, -1.17], [-0.458, -0.523, -3.114], [-1.761, -0.236, -1.089], [-1.612, 1.763, 0.085], [-2.736, 2.769, 2.042], [-2.519, 1.728, 4.275], [-1.178, -0.337, 4.543], [-0.08, -1.368, 2.563]]}

## COC[C@@H]1CCC=C[C@H]1c1ccncc1

Bonds of each atom but hydrogen, with their lengths:
C1: O2 1.408, H16 1.095, H17 1.086, H18 1.095
O2: C1 1.408, C3 1.413
C3: O2 1.413, C4 1.515, H19 1.099, H20 1.097
C4: C3 1.515, C5 1.525, C9 1.539, H21 1.096
C5: C4 1.525, C6 1.524, H22 1.092, H23 1.092
C6: C5 1.524, C7 1.501, H24 1.090, H25 1.095
C7: C6 1.501, C8 1.334, H26 1.083
C8: C7 1.334, C9 1.507, H27 1.084
C9: C4 1.539, C8 1.507, C10 1.507, H28 1.094
C10: C9 1.507, C11 1.394, C15 1.391
C11: C10 1.394, C12 1.388, H29 1.083
C12: C11 1.388, N13 1.336, H30 1.084
N13: C12 1.336, C14 1.335
C14: N13 1.335, C15 1.390, H31 1.083
C15: C10 1.391, C14 1.390, H32 1.083

Angles: C1–O2–C3 111°, O2–C3–C4 109°, C3–C4–C5 112°, C3–C4–C9 112°, C5–C4–C9 110°, C4–C5–C6 111°, C5–C6–C7 111°, C6–C7–C8 123°, C7–C8–C9 124°, C4–C9–C8 110°, C4–C9–C10 111°, C8–C9–C10 112°, C9–C10–C11 122°, C9–C10–C15 121°, C11–C10–C15 117°, C10–C11–C12 119°, C11–C12–N13 124°, C12–N13–C14 116°, N13–C14–C15 124°, C10–C15–C14 119°

{"atoms": ["C", "O", "C", "C", "C", "C", "C", "C", "C", "C", "C", "C", "N", "C", "C", "H", "H", "H", "H", "H", "H", "H", "H", "H", "H", "H", "H", "H", "H", "H", "H", "H"],
 "positions": [[-0.894, -3.447, -0.518], [-0.785, -2.084, -0.852], [-1.178, -1.258, 0.225], [-1.026, 0.195, -0.175], [-1.965, 0.581, -1.313], [-1.953, 2.088, -1.537], [-0.554, 2.632, -1.539], [0.504, 1.937, -1.118], [0.423, 0.537, -0.565], [1.354, 0.343, 0.604], [1.426, 1.268, 1.644], [2.263, 1.014, 2.722], [3.026, -0.077, 2.835], [2.957, -0.956, 1.833], [2.15, -0.793, 0.713], [-1.923, -3.707, -0.25], [-0.596, -4.023, -1.389], [-0.242, -3.7, 0.324], [-2.226, -1.461, 0.486], [-0.566, -1.484, 1.107], [-1.285, 0.794, 0.706], [-1.645, 0.066, -2.221], [-2.978, 0.24, -1.091], [-2.441, 2.336, -2.48], [-2.534, 2.589, -0.756], [-0.408, 3.639, -1.909], [1.49, 2.384, -1.167], [0.725, -0.17, -1.344], [0.839, 2.177, 1.613], [2.326, 1.723, 3.539], [3.581, -1.836, 1.931], [2.133, -1.548, -0.063]]}

## C=CCO[C@@H](S)C=C

Bonds of each atom but hydrogen, with their lengths:
C1: C2 1.331, H9 1.082, H10 1.080
C2: C1 1.331, C3 1.489, H11 1.082
C3: C2 1.489, O4 1.422, H12 1.095, H13 1.094
O4: C3 1.422, C5 1.394
C5: O4 1.394, S6 1.838, C7 1.494, H14 1.097
S6: C5 1.838, H15 1.337
C7: C5 1.494, C8 1.330, H16 1.083
C8: C7 1.330, H17 1.079, H18 1.079

Angles: C1–C2–C3 123°, C2–C3–O4 108°, C3–O4–C5 113°, O4–C5–S6 113°, O4–C5–C7 110°, S6–C5–C7 110°, C5–C7–C8 124°

C5 [C@@H]: H14, S6, C7 clockwise seen from O4

{"atoms": ["C", "C", "C", "O", "C", "S", "C", "C", "H", "H", "H", "H", "H", "H", "H", "H", "H", "H"],
 "positions": [[-0.396, 2.097, -2.595], [0.239, 1.085, -2.008], [-0.455, 0.021, -1.231], [0.122, -0.025, 0.068], [-0.382, -1.053, 0.864], [0.159, -2.725, 0.326], [0.01, -0.827, 2.288], [0.783, 0.176, 2.696], [-1.469, 2.208, -2.512], [0.137, 2.836, -3.175], [1.314, 0.989, -2.089], [-0.325, -0.953, -1.714], [-1.526, 0.233, -1.157], [-1.474, -1.109, 0.777], [1.421, -2.573, 0.742], [-0.369, -1.562, 2.987], [1.045, 0.277, 3.738], [1.163, 0.905, 1.997]]}

## C=C/C=C(/C=O)Cc1ccccc1

Bonds of each atom but hydrogen, with their lengths:
C1: C2 1.340, H14 1.079, H15 1.083
C2: C1 1.340, C3 1.446, H16 1.081
C3: C2 1.446, C4 1.349, H17 1.087
C4: C3 1.349, C5 1.471, C7 1.505
C5: C4 1.471, O6 1.213, H18 1.104
O6: C5 1.213
C7: C4 1.505, C8 1.512, H19 1.089, H20 1.090
C8: C7 1.512, C9 1.394, C13 1.396
C9: C8 1.394, C10 1.392, H21 1.082
C10: C9 1.392, C11 1.390, H22 1.081
C11: C10 1.390, C12 1.391, H23 1.081
C12: C11 1.391, C13 1.390, H24 1.081
C13: C8 1.396, C12 1.390, H25 1.082

Angles: C1–C2–C3 122°, C2–C3–C4 126°, C3–C4–C5 117°, C3–C4–C7 126°, C5–C4–C7 118°, C4–C5–O6 124°, C4–C7–C8 112°, C7–C8–C9 121°, C7–C8–C13 120°, C9–C8–C13 119°, C8–C9–C10 121°, C9–C10–C11 120°, C10–C11–C12 120°, C11–C12–C13 120°, C8–C13–C12 120°

C3=C4 E: C2 and C5 on opposite sides

{"atoms": ["C", "C", "C", "C", "C", "O", "C", "C", "C", "C", "C", "C", "C", "H", "H", "H", "H", "H", "H", "H", "H", "H", "H", "H", "H"],
 "positions": [[1.493, 2.856, -2.152], [0.986, 2.198, -1.1], [-0.435, 2.003, -0.917], [-1.03, 1.35, 0.103], [-2.499, 1.278, 0.069], [-3.178, 0.736, 0.916], [-0.322, 0.68, 1.25], [0.028, -0.757, 0.936], [1.338, -1.118, 0.626], [1.656, -2.435, 0.307], [0.663, -3.407, 0.294], [-0.646, -3.056, 0.609], [-0.962, -1.741, 0.928], [2.557, 2.992, -2.273], [0.846, 3.267, -2.917], [1.657, 1.791, -0.356], [-1.078, 2.425, -1.685], [-2.969, 1.767, -0.802], [0.583, 1.23, 1.504], [-0.985, 0.711, 2.115], [2.118, -0.368, 0.64], [2.678, -2.699, 0.073], [0.909, -4.43, 0.048], [-1.423, -3.808, 0.609], [-1.979, -1.468, 1.175]]}